Computed enthalpies of isomers (isolated molecules, 298.15 K, ±0.3 kcal/mol)

C13H14O2

| isomer | enthalpy above the lowest of these (kcal/mol) |
| --- | --- |
| O=CC/C=C/C(=O)CCc1ccccc1 | 0.0 |
| O=CC/C=C\C(=O)CCc1ccccc1 | 0.7 |

C13H21NOSSi

| isomer | enthalpy above the lowest of these (kcal/mol) |
| --- | --- |
| C[Si](C)(C)[C@](O)(c1ccccc1)[C@@H]1C[C@H](S)N1 | 0.0 |
| C[Si](C)(C)[C@](O)(c1ccccc1)[C@@H]1C[C@@H](S)N1 | 0.5 |
| C[Si](C)(C)[C@](O)(c1ccccc1)[C@H]1C[C@H](S)N1 | 0.8 |
| C[Si](C)(C)[C@](O)(c1ccccc1)[C@H]1C[C@@H](S)N1 | 1.5 |

C7H9NO2S

| isomer | enthalpy above the lowest of these (kcal/mol) |
| --- | --- |
| C=C/C=C(\NC(C)=O)C(=O)S | 0.0 |
| C=C/C=C(/NC(C)=O)C(=O)S | 2.4 |

C9H9BN8O5

| isomer | enthalpy above the lowest of these (kcal/mol) |
| --- | --- |
| O=[N+]([O-])c1conc1/N=N/[C@H]1CN[C@@H](B(O)O)c2nncnc21 | 0.0 |
| O=[N+]([O-])c1conc1/N=N/[C@H]1CN[C@H](B(O)O)c2nncnc21 | 1.9 |
| O=[N+]([O-])c1conc1/N=N\[C@H]1CN[C@@H](B(O)O)c2nncnc21 | 5.5 |
| O=[N+]([O-])c1conc1/N=N\[C@H]1CN[C@H](B(O)O)c2nncnc21 | 5.5 |